Relaxed molecules, computed positions (Å). Atoms in no particular order

C1: at (-1.073, -1.362, -3.139)
C2: at (1.782, 0.122, 1.138)
C3: at (-1.238, -1.362, 0.261)
H4: at (3.354, 1.588, 1.062)
C5: at (-0.134, -1.513, 1.281)
H6: at (-1.253, 0.592, 2.561)
C7: at (1.610, 2.333, 2.067)
N8: at (2.664, 4.652, 2.547)
O9: at (-0.699, -1.496, -0.992)
C10: at (2.348, 1.365, 1.387)
H11: at (-1.595, -0.358, -4.951)
H12: at (0.619, -2.206, 0.914)
O13: at (-2.381, -1.122, 0.499)
H14: at (-2.959, -1.113, -4.087)
H15: at (-0.254, 2.810, 3.020)
C16: at (2.191, 3.617, 2.332)
H17: at (2.353, -0.630, 0.611)
C18: at (-1.913, -1.210, -4.356)
C19: at (-0.243, 0.810, 2.240)
N20: at (-1.662, -1.327, -2.013)
C21: at (0.310, 2.054, 2.494)
H22: at (-0.002, -1.506, -3.234)
C23: at (0.488, -0.167, 1.563)
H24: at (-0.589, -1.916, 2.182)
Cl25: at (-1.726, -2.656, -5.387)

SMILES: N#Cc1ccc(CC(=O)O/N=C/CCl)cc1

---

C1: at (1.356, -0.789, 0.518)
H2: at (-0.072, 0.597, -1.310)
H3: at (3.727, -1.753, 0.509)
C4: at (-2.631, 1.624, -1.240)
C5: at (0.107, -0.327, 0.654)
N6: at (-1.276, 2.037, -3.441)
H7: at (-0.402, -0.518, 1.592)
H8: at (-3.549, 1.088, -1.488)
H9: at (-2.364, 0.669, 0.718)
N10: at (3.262, -1.964, 1.370)
O11: at (1.441, -1.760, 2.691)
C12: at (-1.845, 0.858, -0.215)
C13: at (-1.888, 1.861, -2.475)
H14: at (-2.938, 2.590, -0.834)
H15: at (3.756, -2.455, 2.091)
C16: at (1.997, -1.537, 1.631)
H17: at (1.912, -0.628, -0.398)
C18: at (-0.594, 0.411, -0.377)

SMILES: N#CC/C=C/C=C/C(N)=O

---

F1: at (5.475, -0.365, -0.818)
H2: at (3.723, 1.515, -1.003)
H3: at (-3.428, -1.777, -1.496)
O4: at (-3.861, 2.523, -1.823)
H5: at (-3.009, 2.956, -1.743)
H6: at (-2.036, -2.286, 0.352)
H7: at (-3.185, 0.163, -2.878)
H8: at (1.594, 1.585, 0.303)
H9: at (2.662, -2.088, 2.212)
C10: at (1.992, -0.242, 1.348)
H11: at (4.775, -2.158, 0.893)
C12: at (2.888, -1.297, 1.509)
C13: at (4.070, -1.350, 0.780)
C14: at (-2.826, 0.314, -1.862)
C15: at (-3.774, 1.279, -1.151)
O16: at (-0.881, 0.800, 0.258)
C17: at (-1.993, -1.301, -0.090)
H18: at (0.340, 0.789, 2.256)
C19: at (4.335, -0.325, -0.111)
C20: at (3.471, 0.738, -0.296)
H21: at (-1.840, 0.772, -1.901)
H22: at (-3.442, 1.412, -0.119)
C23: at (0.709, -0.224, 2.125)
C24: at (-2.762, -0.997, -1.144)
C25: at (2.293, 0.773, 0.440)
H26: at (-4.785, 0.877, -1.135)
H27: at (0.833, -0.703, 3.092)
O28: at (-0.309, -1.011, 1.469)
C29: at (-1.027, -0.372, 0.527)

SMILES: O=C(/C=C\CCO)OCc1ccc(F)cc1

---

C1: at (-1.853, -1.751, 1.508)
C2: at (3.687, 2.473, 1.464)
C3: at (3.160, 1.266, 1.032)
O4: at (1.370, -0.024, 0.234)
C5: at (2.902, 3.624, 1.478)
H6: at (-2.911, -3.532, 1.131)
H7: at (0.243, -1.935, 1.155)
C8: at (-1.741, -1.073, -1.535)
H9: at (3.317, 4.563, 1.812)
H10: at (-0.768, -2.993, 0.164)
H11: at (0.307, 0.706, -1.397)
H12: at (0.957, 4.436, 1.079)
H13: at (-0.611, -0.186, -3.235)
H14: at (-0.004, 2.284, 0.335)
C15: at (-1.565, -0.599, -2.948)
H16: at (-1.844, -0.814, 2.055)
C17: at (-0.656, -0.981, -0.527)
H18: at (-0.684, -2.619, -2.720)
C19: at (1.833, 1.207, 0.615)
C20: at (1.033, 2.344, 0.632)
H21: at (-2.738, -0.977, -1.125)
C22: at (0.292, -0.046, -0.619)
H23: at (3.755, 0.365, 1.010)
C24: at (-2.873, -2.592, 1.667)
H25: at (4.718, 2.518, 1.786)
C26: at (1.579, 3.551, 1.063)
C27: at (-1.615, -2.074, -2.656)
H28: at (-2.495, -2.625, -2.950)
C29: at (-0.688, -1.990, 0.591)
H30: at (-2.418, -0.151, -3.434)
H31: at (-3.690, -2.369, 2.338)

SMILES: C=CC/C(=C\Oc1ccccc1)C1CC1

---

H1: at (-0.438, -1.859, 0.204)
C2: at (-2.816, 0.823, -1.297)
H3: at (-2.479, 3.474, 0.777)
C4: at (-1.658, 0.121, -0.971)
H5: at (-3.474, 0.423, -2.056)
O6: at (0.346, 0.021, 0.421)
H7: at (-0.423, 2.222, 1.381)
H8: at (-4.022, 2.562, -0.939)
C9: at (1.500, -1.875, 1.092)
C10: at (2.819, -1.671, 1.173)
O11: at (0.870, -1.533, -1.247)
H12: at (1.056, -2.473, 1.877)
C13: at (3.619, -0.870, 0.238)
C14: at (-2.255, 2.536, 0.287)
H15: at (3.373, -2.094, 1.997)
H16: at (1.727, -1.101, -1.382)
H17: at (-1.410, -0.789, -1.494)
C18: at (-3.122, 2.025, -0.675)
C19: at (-0.811, 0.636, 0.006)
F20: at (4.845, -0.653, 0.740)
C21: at (-1.103, 1.846, 0.630)
C22: at (0.513, -1.339, 0.075)
O23: at (3.340, -0.434, -0.834)

SMILES: O=C(F)/C=C\[C@H](O)Oc1ccccc1

---

H1: at (1.106, 3.873, -1.390)
C2: at (1.041, 1.096, 0.088)
F3: at (-0.810, -2.136, 1.995)
C4: at (0.565, 2.191, -0.791)
C5: at (-0.872, -0.456, -0.284)
O6: at (-0.464, 2.231, -1.417)
O7: at (1.464, 3.192, -0.806)
C8: at (-0.957, -2.557, 0.729)
H9: at (-1.337, 0.265, -0.941)
N10: at (-1.504, -1.557, -0.117)
F11: at (0.242, -2.987, 0.309)
H12: at (1.987, 1.286, 0.575)
H13: at (0.891, -0.768, 0.982)
C14: at (0.412, -0.069, 0.313)
F15: at (-1.763, -3.606, 0.756)

SMILES: O=C(O)/C=C\C=N/C(F)(F)F